Computed electron affinities of radicals (gas phase, 298.15 K, ±1.9 kJ/mol)

radical: anion, electron affinity (kJ/mol)
[CH2]C(=O)NCC#CBr: [CH2-]C(=O)NCC#CBr, 172.3
CC(=O)[N]CC#CBr: CC(=O)[N-]CC#CBr, 291.8
[C]#CCc1ccco1: [C-]#CCc1ccco1, 300.3
[N-]=[N+]=NC(=O)[CH]S: [N-]=[N+]=NC(=O)[CH-]S, 211.0
[N-]=[N+]=NC(=O)C[S]: [N-]=[N+]=NC(=O)C[S-], 257.0
O=C([N]CS)OCF: O=C([N-]CS)OCF, 325.6
O=C(NC[S])OCF: O=C(NC[S-])OCF, 258.6
[O]CCC=CCl: [O-]CCC=CCl, 209.2
NC(O)[CH]C(=O)O: NC(O)[CH-]C(=O)O, 219.2
NC(O)CC([O])=O: NC(O)CC(=O)[O-], 382.4
[O]Cc1cscc1Br: [O-]Cc1cscc1Br, 225.3
CCC(C)(C)C([O])=O: CCC(C)(C)C(=O)[O-], 328.0
[CH2]C(=O)NCCN=[N+]=[N-]: [CH2-]C(=O)NCCN=[N+]=[N-], 169.4
CC(=O)[N]CCN=[N+]=[N-]: CC(=O)[N-]CCN=[N+]=[N-], 289.2
CSc1ccc(C[O])o1: CSc1ccc(C[O-])o1, 213.8